## Bonds broken and formed (computed, gas phase, 298.15 K, bond dissociation enthalpies in kJ/mol, from a machine-learned potential, ±2 kJ/mol)

COC1CN(OC(C)=O)CCO1 + hydrogen sulfide, S → methanethiol, CS + CC(=O)ON1CCOC(O)C1: ΔH -26.1 kJ/mol
  broken: C-O in COC1CN(OC(C)=O)CCO1 346.3, S-H in hydrogen sulfide, S 380.5
  formed: C-S in methanethiol, CS 311.1, O-H in CC(=O)ON1CCOC(O)C1 441.8